Calculated bond dissociation enthalpies (gas phase, 298.15 K, ±0.5 kcal/mol)

NCCC=CC(=O)O:

bond: radicals formed, bond dissociation enthalpy (kcal/mol)
C-N: [NH2] + [CH2]CC=CC(=O)O, 86.5
C-C: [CH2]N + [CH2]C=CC(=O)O, 66.5
C-C: [CH2]CN + [CH]=CC(=O)O, 103.8
C-C: [CH]=CCCN + O=[C]O, 105.6
C-O: NCCC=C[C]=O + [OH], 108.6
N-H: [NH]CCC=CC(=O)O + [H], 100.4
C-H: N[CH]CC=CC(=O)O + [H], 92.6
C-H: NC[CH]C=CC(=O)O + [H], 84.5
C-H: NCC[C]=CC(=O)O + [H], 107.7
C-H: NCCC=[C]C(=O)O + [H], 110.8
O-H: NCCC=CC([O])=O + [H], 109.5

NCCC=CC(F)(F)F:

C-N: [NH2] + [CH2]CC=CC(F)(F)F, 86.5
C-C: [CH2]N + [CH2]C=CC(F)(F)F, 69.1
C-C: [CH2]CN + [CH]=CC(F)(F)F, 104.2
C-C: [CH]=CCCN + F[C](F)F, 110.2
C-F: NCCC=C[C](F)F + [F], 117.6
N-H: [NH]CCC=CC(F)(F)F + [H], 100.1
C-H: N[CH]CC=CC(F)(F)F + [H], 91.7
C-H: NC[CH]C=CC(F)(F)F + [H], 86.9
C-H: NCC[C]=CC(F)(F)F + [H], 109.4
C-H: NCCC=[C]C(F)(F)F + [H], 113.8